Tautomeric equilibria (calculated, isolated molecules, 298.15 K, machine-learned potential, ±0.6 kcal/mol)

tautomer A: tautomer B, ΔH (A to B) (kcal/mol), ΔG (A to B) (kcal/mol)
CCCC(=O)c1cccc(CN)c1: CCC=C(O)c1cccc(CN)c1, 11.7, 11.7